Electron affinities of radicals (computed, isolated molecules, 298.15 K, ±0.6 kcal/mol)

radical                              anion                                 electron affinity (kcal/mol)
CC(=O)[C](NC(=O)c1ccccc1)C(F)(F)F    CC(=O)[C-](NC(=O)c1ccccc1)C(F)(F)F    60.2
[CH2]C(=O)C(NC(=O)c1ccccc1)C(F)(F)F  [CH2-]C(=O)C(NC(=O)c1ccccc1)C(F)(F)F  64.9
CC(=O)C([N]C(=O)c1ccccc1)C(F)(F)F    CC(=O)C([N-]C(=O)c1ccccc1)C(F)(F)F    86.4